# Reaction enthalpies from bond strengths, calculated (isolated molecules, 298.15 K, bond dissociation enthalpies in kJ/mol, ±2 kJ/mol)

C#CCC(=O)N(C)CCN + CCl -> C + C#CCC(=O)N(C)CC(N)Cl: ΔH -48 kJ/mol
  broken: H-C in C#CCC(=O)N(C)CCN 379, C-Cl in CCl 350
  formed: H-C in C 438, C-Cl in C#CCC(=O)N(C)CC(N)Cl 339